# Computed conformers of C#C[C@@H]1CO[C@H](N(C)C)C1 (isolated molecules, atoms numbered as in the SMILES, hydrogens last, from a machine-learned potential, ±0.1 kcal/mol)

conformer: shape, energy above the lowest (kcal/mol)
1: O5-C6-N7-C8 -54°, 0.00
2: O5-C6-N7-C8 176°, 0.88
3: O5-C6-N7-C8 -60°, 2.94